Computed electron affinities of radicals (isolated molecules, 298.15 K, from a machine-learned potential, ±0.02 eV):

{"radical": "COc1ccc(CC([O])OC)cc1", "anion": "COc1ccc(CC([O-])OC)cc1", "electron_affinity_ev": 2.571}
{"radical": "[CH2]C(=O)NCNC(=O)COC(C)=O", "anion": "[CH2-]C(=O)NCNC(=O)COC(C)=O", "electron_affinity_ev": 2.140}
{"radical": "CC(=O)[N]CNC(=O)COC(C)=O", "anion": "CC(=O)[N-]CNC(=O)COC(C)=O", "electron_affinity_ev": 3.325}
{"radical": "CC(=O)NC[N]C(=O)COC(C)=O", "anion": "CC(=O)NC[N-]C(=O)COC(C)=O", "electron_affinity_ev": 3.299}
{"radical": "CC(=O)NCNC(=O)[CH]OC(C)=O", "anion": "CC(=O)NCNC(=O)[CH-]OC(C)=O", "electron_affinity_ev": 1.922}
{"radical": "[CH2]C(=O)OCC(=O)NCNC(C)=O", "anion": "[CH2-]C(=O)OCC(=O)NCNC(C)=O", "electron_affinity_ev": 2.677}
{"radical": "N#Cn1cc2ncc3c(c2c1C(=O)c1ccncc1)[N]CCCC3", "anion": "N#Cn1cc2ncc3c(c2c1C(=O)c1ccncc1)[N-]CCCC3", "electron_affinity_ev": 2.789}
{"radical": "O=C[CH]S(=O)(=O)NCS", "anion": "O=C[CH-]S(=O)(=O)NCS", "electron_affinity_ev": 3.405}
{"radical": "O=CCS(=O)(=O)[N]CS", "anion": "O=CCS(=O)(=O)[N-]CS", "electron_affinity_ev": 3.626}
{"radical": "O=CCS(=O)(=O)NC[S]", "anion": "O=CCS(=O)(=O)NC[S-]", "electron_affinity_ev": 3.100}
{"radical": "[O]C(=O)C(CC1CC1)C(=O)NCC1CC1", "anion": "O=C([O-])C(CC1CC1)C(=O)NCC1CC1", "electron_affinity_ev": 4.100}
{"radical": "O=C(O)[C](CC1CC1)C(=O)NCC1CC1", "anion": "O=C(O)[C-](CC1CC1)C(=O)NCC1CC1", "electron_affinity_ev": 2.656}
{"radical": "O=C(O)C(CC1CC1)C(=O)[N]CC1CC1", "anion": "O=C(O)C(CC1CC1)C(=O)[N-]CC1CC1", "electron_affinity_ev": 3.755}
{"radical": "COC(C)CC[O]", "anion": "COC(C)CC[O-]", "electron_affinity_ev": 1.926}
{"radical": "[NH]C(=O)C1CCN(O)C(=O)C1", "anion": "[NH-]C(=O)C1CCN(O)C(=O)C1", "electron_affinity_ev": 3.370}
{"radical": "NC(=O)[C]1CCN(O)C(=O)C1", "anion": "NC(=O)[C-]1CCN(O)C(=O)C1", "electron_affinity_ev": 1.919}
{"radical": "NC(=O)C1CCN([O])C(=O)C1", "anion": "NC(=O)C1CCN([O-])C(=O)C1", "electron_affinity_ev": 1.909}
{"radical": "NC(=O)C1[CH]C(=O)N(O)CC1", "anion": "NC(=O)C1[CH-]C(=O)N(O)CC1", "electron_affinity_ev": 2.365}